Conformers, calculated (isolated molecules, atoms numbered as in the SMILES, hydrogens last, ±0.004 eV)

**C[Si](C)(C)N(N)c1nccnn1**

conformer	shape	relative energy (eV)
1	C1-Si2-N5-N6 -1°; Si2-N5-N6-H22 -125°; Si2-N5-C7-N8 -180°	0.000
2	C1-Si2-N5-N6 118°; Si2-N5-N6-H22 -123°; Si2-N5-C7-N8 -1°	0.001
3	C1-Si2-N5-N6 -120°; Si2-N5-N6-H22 55°; Si2-N5-C7-N8 -1°	0.261

**C[Si](C)(C)N(O)[C@]12CCC[C@H]1CCNC2**

conformer	shape	relative energy (eV)
1	C1-Si2-N5-O6 54°; Si2-N5-O6-H25 114°; Si2-N5-C7-C8 -71°; N5 on C7 equatorial; C8 on C7 axial; C10 on C11 equatorial	0.000
2	C1-Si2-N5-O6 -47°; Si2-N5-O6-H25 100°; Si2-N5-C7-C8 -148°; N5 on C7 axial; C8 on C7 equatorial; C10 on C11 axial	0.003
3	C1-Si2-N5-O6 53°; Si2-N5-O6-H25 111°; Si2-N5-C7-C8 158°; N5 on C7 equatorial; C8 on C7 axial; C10 on C11 equatorial	0.064
4	C1-Si2-N5-O6 -51°; Si2-N5-O6-H25 100°; Si2-N5-C7-C8 96°; N5 on C7 equatorial; C8 on C7 axial; C10 on C11 equatorial	0.086
5	C1-Si2-N5-O6 -64°; Si2-N5-O6-H25 110°; Si2-N5-C7-C8 55°	0.123

**C[Si](C)(C)N(O)[C@]12CCC[C@@H]1CCNC2**

conformer	shape	relative energy (eV)
1	C1-Si2-N5-O6 -179°; Si2-N5-O6-H25 -96°; Si2-N5-C7-C8 -68°; N5 on C7 axial; C8 on C7 equatorial; C10 on C11 equatorial; hydrogen bond O6-H···N14 1.92 Å	0.000
2	C1-Si2-N5-O6 76°; Si2-N5-O6-H25 94°; Si2-N5-C7-C8 -147°; N5 on C7 axial; C8 on C7 equatorial; C10 on C11 equatorial	0.155
3	C1-Si2-N5-O6 -165°; Si2-N5-O6-H25 103°; Si2-N5-C7-C8 70°; N5 on C7 axial; C8 on C7 equatorial; C10 on C11 equatorial	0.180
4	C1-Si2-N5-O6 -179°; Si2-N5-O6-H25 75°; Si2-N5-C7-C8 -52°; N5 on C7 axial; C8 on C7 equatorial; C10 on C11 equatorial	0.189
5	C1-Si2-N5-O6 157°; Si2-N5-O6-H25 -99°; Si2-N5-C7-C8 141°; N5 on C7 axial; C8 on C7 equatorial; C10 on C11 equatorial	0.214